Computed conformers of NC[C@H]1CC[C@H](CN)CC1 (gas phase, atoms numbered as in the SMILES, hydrogens last, machine-learned potential, ±0.4 kJ/mol)

conformer: shape | relative energy (kJ/mol)
- 1: H11-N1-C2-C3 -171°; N1-C2-C3-C4 174°; C5-C6-C7-N8 174°; C6-C7-N8-H23 -171°; C2 on C3 equatorial; C7 on C6 equatorial | 0.00
- 2: H11-N1-C2-C3 56°; N1-C2-C3-C4 62°; C5-C6-C7-N8 174°; C6-C7-N8-H23 -171°; C2 on C3 equatorial; C7 on C6 equatorial | 0.05
- 3: H11-N1-C2-C3 -172°; N1-C2-C3-C4 174°; C5-C6-C7-N8 -61°; C6-C7-N8-H23 -168°; C2 on C3 equatorial; C7 on C6 equatorial | 2.51
- 4: H11-N1-C2-C3 -167°; N1-C2-C3-C4 -61°; C5-C6-C7-N8 -63°; C6-C7-N8-H23 59°; C2 on C3 equatorial; C7 on C6 equatorial | 4.36
- 5: H11-N1-C2-C3 -66°; N1-C2-C3-C4 175°; C5-C6-C7-N8 61°; C6-C7-N8-H23 -177°; C2 on C3 axial; C7 on C6 axial | 12.04